## Conformers, calculated (isolated molecules, atoms numbered as in the SMILES, hydrogens last, ±0.004 eV)

### F[C@@H]1CCC=C1c1cccs1

conformer: shape | relative energy (eV)
1: C5-C6-C7-C8 -166° | 0.000
2: C5-C6-C7-C8 7° | 0.056

### FCC1=CCC[C@@H]1OC(F)(F)F

1: F1-C2-C3-C4 -124°; C6-C7-O8-C9 99°; C7-O8-C9-F10 -176° | 0.000
2: F1-C2-C3-C4 -117°; C6-C7-O8-C9 90°; C7-O8-C9-F10 -58° | 0.018
3: F1-C2-C3-C4 115°; C6-C7-O8-C9 132°; C7-O8-C9-F10 57° | 0.096
4: F1-C2-C3-C4 0°; C6-C7-O8-C9 -71°; C7-O8-C9-F10 -73° | 0.114
5: F1-C2-C3-C4 -113°; C6-C7-O8-C9 -47°; C7-O8-C9-F10 80° | 0.158

### FC[C@@H]1CCC=C1C(F)F

1: F1-C2-C3-C4 54°; C6-C7-C8-F9 124° | 0.000
2: F1-C2-C3-C4 -179°; C6-C7-C8-F9 116° | 0.039
3: F1-C2-C3-C4 58°; C6-C7-C8-F9 -123° | 0.094